**Proton affinities, computed (isolated molecules, 298.15 K, machine-learned potential, ±0.5 kcal/mol)**

**c1nnc2c(n1)CCC2**

ion formed: atom, proton affinity (kcal/mol)
c1nc2c(n[nH+]1)CCC2: N, 218.2
c1n[nH+]c2c(n1)CCC2: N, 215.1
c1nnc2c([nH+]1)CCC2: N, 207.0

**OC1CC1c1ccc(F)cc1**

[OH2+]C1CC1c1ccc(F)cc1: O, 189.6

**CCc1ccc2cc(CN)oc2c1**

CCc1ccc2cc(C[NH3+])oc2c1: N, 219.5

**CSCOS(C)(=O)=O**

C[SH+]COS(C)(=O)=O: S, 195.8
CSCOS(C)(=O)=[OH+]: O, 195.4
CSC[OH+]S(C)(=O)=O: O, 179.4

**COc1ccc(COB(O)O)cc1**

COc1ccc(C[OH+]B(O)O)cc1: O, 198.8
COc1ccc(COB(O)[OH2+])cc1: O, 193.0
C[OH+]c1ccc(COB(O)O)cc1: O, 189.0

**FC(F)(F)Oc1cnn[nH]1**

FC(F)(F)Oc1c[nH+]n[nH]1: N, 208.8
FC(F)(F)Oc1cn[nH+][nH]1: N, 198.1
FC(F)(F)[OH+]c1cnn[nH]1: O, 143.4

**C(=CC1CCCCC1)c1nn[nH]n1**

C(=CC1CCCCC1)c1n[nH]n[nH+]1: N, 212.2
C(=CC1CCCCC1)c1nn[nH][nH+]1: N, 198.7
C(=CC1CCCCC1)c1n[nH][nH+]n1: N, 194.7